A relaxed molecule, calculated positions (Å). Atoms in no particular order

24
C8H13N3
N 0.337 0.655 2.948
C 2.016 0.168 -0.298
H 0.822 0.277 -2.629
C -2.520 -1.076 1.392
H 2.568 0.799 -0.993
H 2.325 0.437 0.712
C 0.515 0.381 -0.508
C 0.220 1.878 -0.424
C -0.265 -0.399 0.600
H 0.500 2.292 0.545
C 0.059 0.206 1.918
H -2.120 0.734 0.441
H -0.871 0.177 -2.183
H -0.453 -2.326 1.251
H 0.798 2.397 -1.189
N -3.061 -1.723 2.182
C 0.132 -0.137 -1.895
H -2.030 -0.704 -0.589
H 0.189 -1.222 -1.939
H -0.830 2.102 -0.607
H 2.309 -0.863 -0.497
C -1.790 -0.301 0.391
N 0.088 -1.812 0.565
H 1.061 -1.941 0.807

Bonds of each atom but hydrogen, with their lengths:
N1: C11 1.157
C2: H5 1.089, H6 1.090, C7 1.531, H21 1.090
C4: N16 1.156, C22 1.461
C7: C2 1.531, C8 1.528, C9 1.563, C17 1.529
C8: C7 1.528, H10 1.090, H15 1.090, H20 1.089
C9: C7 1.563, C11 1.486, C22 1.542, N23 1.457
C11: N1 1.157, C9 1.486
N16: C4 1.156
C17: H3 1.089, C7 1.529, H13 1.090, H19 1.087
C22: C4 1.461, C9 1.542, H12 1.087, H18 1.086
N23: C9 1.457, H14 1.014, H24 1.011

Triple bonds: N1#C11, C4#N16

SMILES: CC(C)(C)[C@@](N)(C#N)CC#N

Atoms in the order of the SMILES: C17, C7, C8, C2, C9, N23, C11, N1, C22, C4, N16